# Enthalpies of isomers of C7H9NO2 (computed, isolated molecules, 298.15 K, ±0.009 eV)

isomer: relative enthalpy (eV)
CC(=O)[C@H]1CO[C@H](C#N)C1: 0.000
CC(=O)[C@H]1CO[C@@H](C#N)C1: 0.037